Relaxed molecules: computed positions (Å); atoms in the order of the SMILES, hydrogens last

atom x y z
Br1 -1.382 0.040 -1.194
C2 0.138 -0.120 -0.028
Br3 0.068 1.095 1.461
H4 1.024 0.111 -0.603
H5 0.152 -1.125 0.365

Bonds of each atom but hydrogen, with their lengths:
Br1: C2 1.922
C2: Br1 1.922, Br3 1.923, H4 1.081, H5 1.079
Br3: C2 1.923

SMILES: BrCBr

atom x y z
N1 1.280 2.054 0.468
N2 0.519 1.334 0.047
N3 -0.387 0.668 -0.481
C4 -0.333 -0.734 -0.146
F5 -0.681 -0.939 1.172
H6 -1.062 -1.233 -0.774
H7 0.664 -1.150 -0.285

Bonds of each atom but hydrogen, with their lengths:
N1: N2 1.129
N2: N1 1.129, N3 1.242
N3: N2 1.242, C4 1.442
C4: N3 1.442, F5 1.378, H6 1.084, H7 1.089
F5: C4 1.378

Double bonds: N1=N2, N2=N3

SMILES: [N-]=[N+]=NCF

atom x y z
C1 2.692 1.134 -1.632
C2 1.852 1.489 -0.435
O3 2.272 2.167 0.474
C4 0.428 0.953 -0.449
C5 -0.259 1.093 0.870
C6 -1.126 0.230 1.419
C7 -1.548 -1.015 0.806
N8 -2.390 -1.785 1.391
C9 -2.666 -2.997 0.733
O10 -1.836 -3.707 0.220
H11 2.148 1.342 -2.553
H12 3.623 1.690 -1.611
H13 2.904 0.064 -1.617
H14 0.442 -0.071 -0.821
H15 -0.102 1.539 -1.210
H16 -0.004 1.988 1.421
H17 -1.559 0.443 2.386
H18 -1.144 -1.290 -0.169
H19 -3.727 -3.268 0.773

Bonds of each atom but hydrogen, with their lengths:
C1: C2 1.505, H11 1.090, H12 1.085, H13 1.091
C2: C1 1.505, O3 1.209, C4 1.522
O3: C2 1.209
C4: C2 1.522, C5 1.494, H14 1.090, H15 1.097
C5: C4 1.494, C6 1.341, H16 1.082
C6: C5 1.341, C7 1.450, H17 1.081
C7: C6 1.450, N8 1.282, H18 1.091
N8: C7 1.282, C9 1.406
C9: N8 1.406, O10 1.207, H19 1.096
O10: C9 1.207

Double bonds: C2=O3, C5=C6, C7=N8, C9=O10

C5=C6 Z: C4 and C7 on the same side
C7=N8 E: C6 and C9 on opposite sides

SMILES: CC(=O)C/C=C\C=N\C=O

atom x y z
O1 -0.665 -0.991 -1.322
C2 -0.911 -0.758 -0.151
C3 -0.105 0.083 0.731
C4 0.963 0.780 0.305
O5 1.668 1.521 1.171
C6 1.478 0.777 -1.117
F7 2.190 1.931 -1.305
F8 2.348 -0.243 -1.284
C9 -2.160 -1.394 0.430
F10 -2.347 -1.089 1.763
H11 -0.381 0.154 1.771
H12 2.326 2.030 0.685
H13 0.700 0.713 -1.866
H14 -2.080 -2.475 0.325
H15 -3.021 -1.040 -0.134

Bonds of each atom but hydrogen, with their lengths:
O1: C2 1.219
C2: O1 1.219, C3 1.461, C9 1.517
C3: C2 1.461, C4 1.345, H11 1.078
C4: C3 1.345, O5 1.340, C6 1.512
O5: C4 1.340, H12 0.963
C6: C4 1.512, F7 1.369, F8 1.351, H13 1.082
F7: C6 1.369
F8: C6 1.351
C9: C2 1.517, F10 1.380, H14 1.089, H15 1.088
F10: C9 1.380

Double bonds: O1=C2, C3=C4

C3=C4 E: C2 and O5 on opposite sides

SMILES: O=C(/C=C(/O)C(F)F)CF

atom x y z
C1 3.013 0.069 3.180
C2 2.217 -0.666 2.652
C3 1.255 -1.540 1.977
C4 1.505 -1.611 0.494
C5 0.763 -1.033 -0.459
C6 -0.411 -0.175 -0.158
C7 -1.640 -0.406 -0.785
C8 -2.735 0.401 -0.520
C9 -2.611 1.464 0.369
C10 -3.792 2.354 0.615
F11 -3.965 3.235 -0.382
F12 -3.665 3.062 1.741
F13 -4.929 1.654 0.708
C14 -1.395 1.719 0.989
C15 -0.302 0.902 0.723
C16 1.080 -1.197 -1.907
C17 2.488 -1.375 -2.386
C18 1.770 -0.076 -2.636
H19 3.714 0.709 3.654
H20 1.339 -2.543 2.401
H21 0.245 -1.188 2.181
H22 2.363 -2.198 0.189
H23 -1.744 -1.232 -1.474
H24 -3.685 0.205 -0.997
H25 -1.299 2.549 1.673
H26 0.648 1.105 1.201
H27 0.321 -1.712 -2.481
H28 2.654 -2.033 -3.225
H29 3.279 -1.367 -1.651
H30 1.452 0.153 -3.642
H31 2.074 0.776 -2.043

Bonds of each atom but hydrogen, with their lengths:
C1: C2 1.205, H19 1.061
C2: C1 1.205, C3 1.465
C3: C2 1.465, C4 1.506, H20 1.092, H21 1.089
C4: C3 1.506, C5 1.339, H22 1.083
C5: C4 1.339, C6 1.485, C16 1.491
C6: C5 1.485, C7 1.399, C15 1.396
C7: C6 1.399, C8 1.386, H23 1.081
C8: C7 1.386, C9 1.391, H24 1.081
C9: C8 1.391, C10 1.499, C14 1.389
C10: C9 1.499, F11 1.342, F12 1.336, F13 1.338
F11: C10 1.342
F12: C10 1.336
F13: C10 1.338
C14: C9 1.389, C15 1.390, H25 1.080
C15: C6 1.396, C14 1.390, H26 1.083
C16: C5 1.491, C17 1.498, C18 1.505, H27 1.082
C17: C16 1.498, C18 1.505, H28 1.079, H29 1.080
C18: C16 1.505, C17 1.505, H30 1.080, H31 1.082

Double bond: C4=C5
Triple bond: C1#C2
Aromatic bonds: C6:C7, C6:C15, C7:C8, C8:C9, C9:C14, C14:C15

C4=C5 Z: C3 and C6 on the same side

SMILES: C#CC/C=C(\c1ccc(C(F)(F)F)cc1)C1CC1

atom x y z
O1 2.762 -1.756 -1.203
C2 2.828 -1.152 -0.159
O3 3.915 -1.202 0.627
C4 1.756 -0.268 0.406
C5 0.440 -0.421 -0.339
O6 0.574 -0.069 -1.701
C7 -0.630 0.481 0.248
O8 -0.797 0.075 1.603
C9 -1.932 0.380 -0.536
C10 -3.078 1.062 0.166
F11 -2.717 2.368 0.506
H12 4.555 -1.768 0.176
H13 2.107 0.764 0.327
H14 1.633 -0.489 1.464
H15 0.097 -1.459 -0.243
H16 1.233 -0.668 -2.067
H17 -0.270 1.512 0.209
H18 -1.200 0.801 2.081
H19 -1.779 0.808 -1.525
H20 -2.197 -0.673 -0.666
H21 -3.339 0.554 1.093
H22 -3.960 1.121 -0.469

Bonds of each atom but hydrogen, with their lengths:
O1: C2 1.208
C2: O1 1.208, O3 1.342, C4 1.500
O3: C2 1.342, H12 0.966
C4: C2 1.500, C5 1.520, H13 1.093, H14 1.088
C5: C4 1.520, O6 1.413, C7 1.518, H15 1.097
O6: C5 1.413, H16 0.963
C7: C5 1.518, O8 1.424, C9 1.523, H17 1.093
O8: C7 1.424, H18 0.958
C9: C7 1.523, C10 1.507, H19 1.088, H20 1.094
C10: C9 1.507, F11 1.397, H21 1.089, H22 1.088
F11: C10 1.397

Double bond: O1=C2

C5 [C@H]: H15, O6, C7 anticlockwise seen from C4
C7 [C@H]: H17, O8, C9 anticlockwise seen from C5

SMILES: O=C(O)C[C@H](O)[C@H](O)CCF

atom x y z
C1 1.279 2.164 1.733
S2 1.942 1.156 0.445
O3 1.984 1.945 -0.752
O4 3.108 0.507 0.955
C5 0.717 -0.054 0.181
C6 0.449 -1.235 0.849
C7 -0.672 -1.809 0.219
C8 -1.043 -0.957 -0.808
C9 -2.097 -1.023 -1.816
O10 -2.265 -0.181 -2.665
O11 -2.858 -2.122 -1.695
N12 -0.195 0.107 -0.813
H13 1.161 1.559 2.627
H14 2.006 2.955 1.897
H15 0.330 2.579 1.404
H16 1.016 -1.626 1.675
H17 -1.158 -2.736 0.464
H18 -3.514 -2.076 -2.401
H19 -0.192 0.847 -1.499

Bonds of each atom but hydrogen, with their lengths:
C1: S2 1.765, H13 1.086, H14 1.087, H15 1.087
S2: C1 1.765, O3 1.434, O4 1.429, C5 1.742
O3: S2 1.434
O4: S2 1.429
C5: S2 1.742, C6 1.383, N12 1.359
C6: C5 1.383, C7 1.408, H16 1.075
C7: C6 1.408, C8 1.385, H17 1.075
C8: C7 1.385, C9 1.460, N12 1.361
C9: C8 1.460, O10 1.207, O11 1.342
O10: C9 1.207
O11: C9 1.342, H18 0.965
N12: C5 1.359, C8 1.361, H19 1.009

Double bonds: S2=O3, S2=O4, C9=O10
Aromatic bonds: C5:C6, C5:N12, C6:C7, C7:C8, C8:N12

SMILES: CS(=O)(=O)c1ccc(C(=O)O)[nH]1

atom x y z
C1 3.061 -1.503 -0.743
C2 2.126 -2.441 -0.601
C3 0.676 -2.160 -0.457
Br4 -0.295 -3.090 -1.899
O5 0.424 -0.786 -0.543
C6 -0.717 -0.352 0.065
O7 -1.440 -1.060 0.704
C8 -0.934 1.109 -0.220
C9 -1.837 1.742 0.792
C10 -1.719 3.164 1.101
O11 -1.195 2.175 1.991
H12 4.100 -1.779 -0.830
H13 2.807 -0.455 -0.776
H14 2.384 -3.490 -0.575
H15 0.240 -2.573 0.447
H16 0.027 1.619 -0.248
H17 -1.369 1.173 -1.221
H18 -2.787 1.249 0.954
H19 -2.580 3.703 1.472
H20 -0.972 3.756 0.587

Bonds of each atom but hydrogen, with their lengths:
C1: C2 1.332, H12 1.079, H13 1.079
C2: C1 1.332, C3 1.484, H14 1.081
C3: C2 1.484, Br4 1.972, O5 1.400, H15 1.085
Br4: C3 1.972
O5: C3 1.400, C6 1.364
C6: O5 1.364, O7 1.197, C8 1.504
O7: C6 1.197
C8: C6 1.504, C9 1.497, H16 1.088, H17 1.093
C9: C8 1.497, C10 1.460, O11 1.427, H18 1.082
C10: C9 1.460, O11 1.430, H19 1.081, H20 1.083
O11: C9 1.427, C10 1.430

Double bonds: C1=C2, C6=O7

C3 [C@H]: H15, Br4, O5 anticlockwise seen from C2

SMILES: C=C[C@H](Br)OC(=O)C[C@@H]1CO1